**Conformers, computed (isolated molecules, atoms numbered as in the SMILES, hydrogens last, from a machine-learned potential, ±0.4 kJ/mol)**

**CC(C)[N@@]1C[C@H]1S(C)(=O)=O**

conformer: shape | ΔE (kJ/mol)
1: C1-C2-N4-C5 82°; C5-C6-S7-C8 -94° | 0.00
2: C1-C2-N4-C5 72°; C5-C6-S7-C8 146° | 0.63
3: C1-C2-N4-C5 -163°; C5-C6-S7-C8 -2° | 13.05

**CO[C@H]1CC[C@@](O)(NN)CC1**

1: C1-O2-C3-C4 70°; C5-C6-O7-H20 59°; C5-C6-N8-N9 -73°; C6-N8-N9-H22 -98°; O2 on C3 axial; O7 on C6 axial; N8 on C6 equatorial | 0.00
2: C1-O2-C3-C4 168°; C5-C6-O7-H20 58°; C5-C6-N8-N9 -72°; C6-N8-N9-H22 -98°; O2 on C3 axial; O7 on C6 axial; N8 on C6 equatorial | 0.44
3: C1-O2-C3-C4 71°; C5-C6-O7-H20 159°; C5-C6-N8-N9 -174°; C6-N8-N9-H22 -91°; O2 on C3 axial; O7 on C6 axial; N8 on C6 equatorial | 5.35
4: C1-O2-C3-C4 172°; C5-C6-O7-H20 67°; C5-C6-N8-N9 170°; C6-N8-N9-H22 77°; O2 on C3 axial; O7 on C6 axial; N8 on C6 equatorial | 6.74
5: C1-O2-C3-C4 174°; C5-C6-O7-H20 56°; C5-C6-N8-N9 -66°; C6-N8-N9-H22 144° | 22.00

**CO[C@H]1CC[C@](O)(NN)CC1**

1: C1-O2-C3-C4 72°; C5-C6-O7-H20 177°; C5-C6-N8-N9 167°; C6-N8-N9-H22 -98°; O2 on C3 equatorial; O7 on C6 axial; N8 on C6 equatorial | 0.00
2: C1-O2-C3-C4 165°; C5-C6-O7-H20 -61°; C5-C6-N8-N9 -66°; C6-N8-N9-H22 -94°; O2 on C3 equatorial; O7 on C6 axial; N8 on C6 equatorial | 8.57
3: C1-O2-C3-C4 65°; C5-C6-O7-H20 51°; C5-C6-N8-N9 167°; C6-N8-N9-H22 -29°; hydrogen bond O7-H···O2 1.90 Å | 11.09
4: C1-O2-C3-C4 -67°; C5-C6-O7-H20 -72°; C5-C6-N8-N9 -61°; C6-N8-N9-H22 85°; O2 on C3 equatorial; O7 on C6 axial; N8 on C6 equatorial | 18.33
5: C1-O2-C3-C4 173°; C5-C6-O7-H20 25°; C5-C6-N8-N9 73°; C6-N8-N9-H22 29° | 22.10

**Cc1c(C(N)=O)cc(C(N)=O)c([P@@](C)[C@H](N(C)C)S(C)(=O)=O)c1C**

1: C2-C3-C4-N5 49°; C3-C4-N5-H28 10°; C7-C8-C9-N10 -58°; C8-C9-N10-H31 175°; C8-C12-P13-C14 -31° | 0.00
2: C2-C3-C4-N5 136°; C3-C4-N5-H28 -177°; C7-C8-C9-N10 62°; C8-C9-N10-H31 29°; C8-C12-P13-C14 -65°; hydrogen bond N10-H···O21 2.06 Å | 4.23
3: C2-C3-C4-N5 138°; C3-C4-N5-H28 -176°; C7-C8-C9-N10 114°; C8-C9-N10-H31 -12°; C8-C12-P13-C14 -25°; hydrogen bond N10-H···O22 1.96 Å | 9.75
4: C2-C3-C4-N5 133°; C3-C4-N5-H28 -174°; C7-C8-C9-N10 -58°; C8-C9-N10-H31 178°; C8-C12-P13-C14 -28° | 10.88
5: C2-C3-C4-N5 -43°; C3-C4-N5-H28 -171°; C7-C8-C9-N10 -55°; C8-C9-N10-H31 -1°; C8-C12-P13-C14 -28° | 16.43

**COC(=O)[C@@H]1CO[C@@H](/N=C(/C(=O)O)c2nnns2)C1**

1: C1-O2-C3-O4 -1°; O2-C3-C5-C6 -68°; O7-C8-N9-C10 -157°; N9-C10-C11-O12 -178°; C10-C11-O13-H27 -1°; hydrogen bond O13-H···N9 1.97 Å | 0.00
2: C1-O2-C3-O4 -1°; O2-C3-C5-C6 150°; O7-C8-N9-C10 -159°; N9-C10-C11-O12 -179°; C10-C11-O13-H27 -1°; hydrogen bond O13-H···N9 1.97 Å | 2.78
3: C1-O2-C3-O4 1°; O2-C3-C5-C6 109°; O7-C8-N9-C10 -158°; N9-C10-C11-O12 -179°; C10-C11-O13-H27 -1°; hydrogen bond O13-H···N9 1.97 Å | 2.81
4: C1-O2-C3-O4 -1°; O2-C3-C5-C6 -75°; O7-C8-N9-C10 22°; N9-C10-C11-O12 175°; C10-C11-O13-H27 1°; hydrogen bond O13-H···N9 1.99 Å | 11.44
5: C1-O2-C3-O4 0°; O2-C3-C5-C6 124°; O7-C8-N9-C10 23°; N9-C10-C11-O12 174°; C10-C11-O13-H27 1°; hydrogen bond O13-H···N9 1.99 Å | 17.97

**COC(=O)[C@@H]1CO[C@@H](/N=C(\C(=O)O)c2nnns2)C1**

1: C1-O2-C3-O4 -1°; O2-C3-C5-C6 -74°; O7-C8-N9-C10 8°; N9-C10-C11-O12 85°; C10-C11-O13-H27 -175° | 0.00
2: C1-O2-C3-O4 0°; O2-C3-C5-C6 -127°; O7-C8-N9-C10 -9°; N9-C10-C11-O12 -88°; C10-C11-O13-H27 172° | 5.61
3: C1-O2-C3-O4 -1°; O2-C3-C5-C6 148°; O7-C8-N9-C10 9°; N9-C10-C11-O12 85°; C10-C11-O13-H27 -176° | 5.89
4: C1-O2-C3-O4 0°; O2-C3-C5-C6 -105°; O7-C8-N9-C10 -5°; N9-C10-C11-O12 -90°; C10-C11-O13-H27 172° | 5.93
5: C1-O2-C3-O4 0°; O2-C3-C5-C6 -174°; O7-C8-N9-C10 -140°; N9-C10-C11-O12 100°; C10-C11-O13-H27 -179° | 16.10